Distorted molecules: calculated positions (Å) and forces (meV/Å, ±9); atoms in the order of the SMILES, hydrogens last

## OCC[C@H](O)[C@H](O)S

Energy above the relaxed shape: 767 meV

atom x y z Fx Fy Fz
O1 -0.651 -1.531 0.813 -254 -350 277
C2 0.380 -1.590 -0.171 -3861 -153 -2886
C3 0.161 -0.447 -1.155 -54 56 814
C4 0.421 0.953 -0.666 1423 250 1871
O5 1.813 1.046 -0.244 -429 -567 3115
C6 -0.458 1.489 0.521 2959 1751 661
O7 -0.061 0.877 1.778 -265 779 -1328
S8 -2.166 1.534 0.195 -1370 -343 -132
H9 -0.613 -2.357 1.299 -152 64 173
H10 1.273 -1.512 0.279 3376 -194 1334
H11 0.189 -2.494 -0.804 778 375 834
H12 0.786 -0.627 -1.992 906 -86 -765
H13 -0.821 -0.521 -1.546 -1179 -80 -270
H14 0.439 1.676 -1.451 -833 280 -736
H15 1.808 0.917 0.793 -118 354 -2987
H16 -0.105 2.593 0.670 -893 -1816 -461
H17 -0.313 -0.034 1.619 -149 -756 487
H18 -2.359 0.193 0.113 116 433 -2

## O/C=C\C=C/c1ccccc1

Energy above the relaxed shape: 290 meV

atom x y z Fx Fy Fz
O1 0.911 0.127 -4.387 -22 -22 -5
C2 0.221 -0.588 -3.462 16 18 15
C3 0.301 -0.459 -2.128 5 10 -24
C4 1.220 0.432 -1.448 11 19 -7
C5 1.228 0.751 -0.138 -74 16 -158
C6 0.257 0.349 0.886 1241 -27 1019
C7 -1.113 0.227 0.626 168 -59 290
C8 -1.994 -0.151 1.632 -14 10 -18
C9 -1.526 -0.408 2.917 254 90 -208
C10 -0.170 -0.268 3.194 1594 362 -536
C11 0.793 0.122 2.206 -6826 -748 -1274
H12 1.429 0.803 -3.944 12 15 7
H13 -0.432 -1.307 -3.931 -12 -12 -6
H14 -0.343 -1.097 -1.541 1 -7 6
H15 2.037 0.841 -2.035 12 -8 -11
H16 2.060 1.346 0.221 -11 -5 -12
H17 -1.492 0.456 -0.360 54 7 10
H18 -3.049 -0.236 1.415 -6 2 0
H19 -2.214 -0.701 3.697 43 0 22
H20 0.202 -0.456 4.191 -114 -44 125
H21 1.763 0.224 2.408 3669 384 765